Computed geometry (isolated molecules, Å, at the energy minimum):

14
C4H8O2
H 0.344 1.688 -0.009
O -2.481 0.417 0.328
O -0.499 -1.571 -0.138
H -0.027 -0.322 1.433
H -2.014 2.087 -0.675
H 1.912 -0.850 -0.858
H 2.272 0.098 0.595
C -1.680 1.136 -0.227
C 1.676 -0.723 0.198
H 1.946 -1.637 0.721
C 0.200 -0.446 0.369
H -1.429 -1.423 0.059
C -0.220 0.820 -0.363
H -0.001 0.726 -1.431

Structure: C[C@H](O)CC=O

14
C4H8OS
H 0.631 2.507 1.460
H 0.521 -2.241 0.520
H -1.300 -0.538 0.309
C -0.057 1.801 0.963
S -0.768 0.233 -1.885
H 0.905 0.008 1.456
H -0.388 -2.457 -0.981
C 0.281 -1.789 -0.442
C -0.364 -0.427 -0.235
H 1.459 0.721 -0.043
H -1.465 1.289 -1.454
C 0.559 0.499 0.537
H 1.204 -1.695 -1.015
O -1.220 2.091 0.810

Structure: C[C@H](S)CC=O

16
C4H10OSi
H -2.322 2.150 0.565
O -0.967 2.419 -0.889
C 0.426 0.041 -0.138
Si 1.424 -1.166 0.891
H 0.793 -0.971 -2.032
H 2.577 -1.675 0.122
H -0.460 0.885 1.679
H -0.696 -1.465 -1.233
H 1.911 -0.511 2.124
H -0.605 0.099 -2.052
H 1.080 0.881 -0.390
H -1.530 -0.166 0.794
C -0.751 0.592 0.662
H 0.569 -2.311 1.278
C -1.399 1.811 0.060
C -0.048 -0.611 -1.441

Structure: C[C@H]([SiH3])CC=O